Distorted molecules: computed positions (Å) and forces (kcal/mol/Å, ±0.2); atoms in the order of the SMILES, hydrogens last

CC(=O)NCC(=N)[C@H]1CO1

Energy above the relaxed shape: 40.9 kcal/mol

atom	x (Å)	y (Å)	z (Å)	Fx (kcal/mol/Å)	Fy (kcal/mol/Å)	Fz (kcal/mol/Å)
C1	-1.926	-1.588	1.968	20.0	-94.8	-29.1
C2	-1.523	-0.764	0.779	-64.0	-70.4	10.3
O3	-1.805	-1.146	-0.349	11.5	8.9	-5.4
N4	-0.981	0.361	1.103	80.9	79.0	75.2
C5	-0.456	1.253	0.094	-30.3	99.0	51.4
C6	0.932	1.101	-0.302	89.4	59.4	32.1
N7	1.887	1.947	0.131	-68.7	-50.0	-10.4
C8	1.225	-0.022	-1.145	-9.2	-101.2	-12.0
C9	1.789	0.118	-2.539	-2.5	-35.9	82.5
O10	2.619	-0.352	-1.372	-35.0	18.5	-20.3
H11	-2.919	-2.025	1.931	-9.0	12.0	-14.0
H12	-1.318	-2.600	1.847	-17.9	47.6	12.1
H13	-1.827	-1.228	2.944	15.2	21.1	29.5
H14	-0.633	0.538	2.134	-26.4	-16.4	-70.9
H15	-1.140	1.166	-0.708	-11.9	1.0	-25.3
H16	-0.524	2.380	0.551	-0.4	-60.6	-27.0
H17	2.777	1.529	-0.129	5.0	2.4	-10.4
H18	0.503	-0.985	-0.854	45.6	56.1	-28.3
H19	1.562	-0.700	-3.185	0.6	3.2	-17.6
H20	2.018	1.114	-2.773	7.0	21.1	-22.4

CC(=O)N[C@](N)(C#N)CCCO

Energy above the relaxed shape: 85.4 kcal/mol

atom	x (Å)	y (Å)	z (Å)	Fx (kcal/mol/Å)	Fy (kcal/mol/Å)	Fz (kcal/mol/Å)
C1	1.299	-2.204	-1.919	-45.8	-36.9	106.1
C2	0.596	-0.958	-1.932	-25.1	63.4	57.6
O3	-0.059	-0.488	-2.831	0.2	-2.6	-23.5
N4	0.650	-0.267	-0.704	-36.6	51.3	-71.8
C5	-0.120	1.013	-0.536	41.7	-2.3	-17.8
N6	-1.508	0.756	-0.867	-14.8	92.6	147.2
C7	0.578	2.101	-1.411	-233.4	-396.2	307.9
N8	0.995	2.821	-2.016	211.8	365.0	-299.8
C9	0.081	1.537	0.896	-101.7	-99.5	-6.2
C10	-0.903	0.755	1.913	65.8	39.4	28.6
C11	-0.626	-0.714	1.957	-95.0	-39.6	20.9
O12	0.663	-1.157	2.096	-72.6	-73.6	-225.9
H13	1.878	-2.303	-2.683	83.0	-9.5	-110.1
H14	1.898	-2.333	-1.003	-8.2	-0.3	-8.5
H15	0.576	-3.010	-1.995	-3.4	-2.7	4.2
H16	0.973	-0.660	0.108	24.2	-29.5	47.6
H17	-2.087	1.656	-0.794	28.4	-37.6	4.7
H18	-1.571	0.538	-1.744	-5.6	-44.8	-148.1
H19	1.044	1.430	1.186	67.9	-2.9	19.1
H20	-0.265	2.477	0.938	-15.4	83.8	0.3
H21	-0.594	1.151	2.945	-12.3	-5.0	-27.8
H22	-1.957	1.007	1.791	5.9	-6.5	-6.8
H23	-1.237	-1.152	2.830	13.9	14.1	-24.4
H24	-1.113	-1.176	1.059	21.9	4.7	14.4
H25	1.039	-0.917	2.794	105.1	75.2	211.8